# Conformers, calculated (gas phase, atoms numbered as in the SMILES, hydrogens last, machine-learned potential, ±0.4 kJ/mol)

## CC(=O)Oc1cccc(S)n1

| conformer | shape | energy above the lowest (kJ/mol) |
| --- | --- | --- |
| 1 | C1-C2-O4-C5 174°; C2-O4-C5-C6 102°; C8-C9-S10-H18 -180° | 0.00 |
| 2 | C1-C2-O4-C5 178°; C2-O4-C5-C6 58°; C8-C9-S10-H18 179° | 0.55 |
| 3 | C1-C2-O4-C5 -179°; C2-O4-C5-C6 -70°; C8-C9-S10-H18 -1° | 4.32 |
| 4 | C1-C2-O4-C5 24°; C2-O4-C5-C6 -137°; C8-C9-S10-H18 -176° | 11.28 |

## O=C(CNS(=O)(=O)[C@@H]1CCCCN1)NC[C@H]1C[C@@H]1F

| conformer | shape | energy above the lowest (kJ/mol) |
| --- | --- | --- |
| 1 | O1-C2-C3-N4 126°; C2-C3-N4-S5 93°; C3-N4-S5-O6 -27°; N4-S5-C8-C9 55°; O1-C2-N14-C15 -1°; S5 on C8 equatorial; hydrogen bond N14-H···O6 2.02 Å | 0.00 |
| 2 | O1-C2-C3-N4 172°; C2-C3-N4-S5 101°; C3-N4-S5-O6 -172°; N4-S5-C8-C9 54°; O1-C2-N14-C15 8°; S5 on C8 equatorial | 2.28 |
| 3 | O1-C2-C3-N4 -162°; C2-C3-N4-S5 -128°; C3-N4-S5-O6 38°; N4-S5-C8-C9 -179°; O1-C2-N14-C15 0° | 18.23 |
| 4 | O1-C2-C3-N4 -41°; C2-C3-N4-S5 -68°; C3-N4-S5-O6 -155°; N4-S5-C8-C9 162°; O1-C2-N14-C15 0°; hydrogen bond N13-H···O1 2.12 Å | 20.60 |
| 5 | O1-C2-C3-N4 -162°; C2-C3-N4-S5 -137°; C3-N4-S5-O6 177°; N4-S5-C8-C9 -68°; O1-C2-N14-C15 -6° | 25.71 |

## O=C(CNS(=O)(=O)[C@@H]1CCCCN1)NC[C@H]1C[C@H]1F

| conformer | shape | energy above the lowest (kJ/mol) |
| --- | --- | --- |
| 1 | O1-C2-C3-N4 121°; C2-C3-N4-S5 126°; C3-N4-S5-O6 147°; N4-S5-C8-C9 -169°; O1-C2-N14-C15 -7°; S5 on C8 equatorial; hydrogen bond N14-H···N13 1.97 Å | 0.00 |
| 2 | O1-C2-C3-N4 173°; C2-C3-N4-S5 147°; C3-N4-S5-O6 115°; N4-S5-C8-C9 78°; O1-C2-N14-C15 4°; S5 on C8 equatorial | 29.94 |
| 3 | O1-C2-C3-N4 -3°; C2-C3-N4-S5 -127°; C3-N4-S5-O6 140°; N4-S5-C8-C9 72°; O1-C2-N14-C15 5°; S5 on C8 equatorial; hydrogen bond N4-H···O1 2.09 Å | 31.19 |
| 4 | O1-C2-C3-N4 -163°; C2-C3-N4-S5 -126°; C3-N4-S5-O6 168°; N4-S5-C8-C9 -179°; O1-C2-N14-C15 -4° | 38.18 |